Bond strengths, computed (gas phase, 298.15 K, some bonds left out, ±0.6 kcal/mol):

**CC(=O)Oc1ccc(S(C)(=O)=O)cc1**

bond	radicals formed	bond dissociation enthalpy (kcal/mol)
C-H	CC(=O)Oc1c[c]c(S(C)(=O)=O)cc1 + hydrogen atom, [H]	114.6
C-H	CC(=O)Oc1[c]cc(S(C)(=O)=O)cc1 + hydrogen atom, [H]	114.0
C-H	[CH2]S(=O)(=O)c1ccc(OC(C)=O)cc1 + hydrogen atom, [H]	104.3
C-O	CC([O])=O + CS(=O)(=O)c1cc[c]cc1	100.3
C-H	[CH2]C(=O)Oc1ccc(S(C)(=O)=O)cc1 + hydrogen atom, [H]	98.5
C-C	methyl radical, [CH3] + CS(=O)(=O)c1ccc(O[C]=O)cc1	94.0
C-S	CC(=O)Oc1cc[c]cc1 + C[S](=O)=O	83.8
C-O	acetyl radical, C[C]=O + CS(=O)(=O)c1ccc([O])cc1	78.6
C-S	CC(=O)Oc1ccc([S](=O)=O)cc1 + methyl radical, [CH3]	72.0

**CC(=O)Oc1ccc(S)cc1**

bond	radicals formed	bond dissociation enthalpy (kcal/mol)
C-H	CC(=O)Oc1[c]cc(S)cc1 + hydrogen atom, [H]	113.5
C-H	CC(=O)Oc1c[c]c(S)cc1 + hydrogen atom, [H]	113.0
C-O	CC([O])=O + Sc1cc[c]cc1	100.1
C-H	[CH2]C(=O)Oc1ccc(S)cc1 + hydrogen atom, [H]	98.5
C-C	methyl radical, [CH3] + O=[C]Oc1ccc(S)cc1	93.2
C-S	CC(=O)Oc1cc[c]cc1 + sulfanyl radical, [SH]	87.8
S-H	CC(=O)Oc1ccc([S])cc1 + hydrogen atom, [H]	79.6
C-O	acetyl radical, C[C]=O + [O]c1ccc(S)cc1	72.7

**CC(=O)c1ccc(-c2ccc(F)cc2)cc1**

bond	radicals formed	bond dissociation enthalpy (kcal/mol)
C-F	CC(=O)c1ccc(-c2cc[c]cc2)cc1 + fluorine atom, [F]	126.6
C-C	CC(=O)c1cc[c]cc1 + Fc1cc[c]cc1	119.0
C-H	CC(=O)c1ccc(-c2c[c]c(F)cc2)cc1 + hydrogen atom, [H]	115.2
C-H	CC(=O)c1ccc(-c2[c]cc(F)cc2)cc1 + hydrogen atom, [H]	112.8
C-H	CC(=O)c1c[c]c(-c2ccc(F)cc2)cc1 + hydrogen atom, [H]	112.4
C-H	CC(=O)c1[c]cc(-c2ccc(F)cc2)cc1 + hydrogen atom, [H]	111.8
C-C	acetyl radical, C[C]=O + Fc1ccc(-c2cc[c]cc2)cc1	98.3
C-H	[CH2]C(=O)c1ccc(-c2ccc(F)cc2)cc1 + hydrogen atom, [H]	96.7
C-C	methyl radical, [CH3] + O=[C]c1ccc(-c2ccc(F)cc2)cc1	85.0

**CC(=O)c1ccc(C(=O)O)cc1**

bond	radicals formed	bond dissociation enthalpy (kcal/mol)
C-H	CC(=O)c1c[c]c(C(=O)O)cc1 + hydrogen atom, [H]	113.9
C-H	CC(=O)c1[c]cc(C(=O)O)cc1 + hydrogen atom, [H]	112.2
O-H	CC(=O)c1ccc(C([O])=O)cc1 + hydrogen atom, [H]	109.9
C-O	CC(=O)c1ccc([C]=O)cc1 + hydroxyl radical, [OH]	109.9
C-C	CC(=O)c1cc[c]cc1 + O=[C]O	106.3
C-C	acetyl radical, C[C]=O + O=C(O)c1cc[c]cc1	97.2
C-H	[CH2]C(=O)c1ccc(C(=O)O)cc1 + hydrogen atom, [H]	96.6
C-C	methyl radical, [CH3] + O=[C]c1ccc(C(=O)O)cc1	85.5

**CC(=O)c1ccc(C(=O)OO)cc1**

bond	radicals formed	bond dissociation enthalpy (kcal/mol)
C-H	CC(=O)c1c[c]c(C(=O)OO)cc1 + hydrogen atom, [H]	114.0
C-H	CC(=O)c1[c]cc(C(=O)OO)cc1 + hydrogen atom, [H]	112.4
O-H	CC(=O)c1ccc(C(=O)O[O])cc1 + hydrogen atom, [H]	97.5
C-C	acetyl radical, C[C]=O + O=C(OO)c1cc[c]cc1	97.0
C-H	[CH2]C(=O)c1ccc(C(=O)OO)cc1 + hydrogen atom, [H]	96.5
C-C	methyl radical, [CH3] + O=[C]c1ccc(C(=O)OO)cc1	85.7
C-O	CC(=O)c1ccc([C]=O)cc1 + [O]O	82.3
O-O	CC(=O)c1ccc(C([O])=O)cc1 + hydroxyl radical, [OH]	45.5

**CC(=O)c1ccc(C(C)(C)C)cc1**

bond	radicals formed	bond dissociation enthalpy (kcal/mol)
C-H	CC(=O)c1[c]cc(C(C)(C)C)cc1 + hydrogen atom, [H]	111.5
C-H	CC(=O)c1c[c]c(C(C)(C)C)cc1 + hydrogen atom, [H]	111.3
C-H	[CH2]C(C)(C)c1ccc(C(C)=O)cc1 + hydrogen atom, [H]	102.1
C-C	CC(=O)c1cc[c]cc1 + tert-butyl radical, C[C](C)C	98.8
C-C	acetyl radical, C[C]=O + CC(C)(C)c1cc[c]cc1	98.5
C-H	[CH2]C(=O)c1ccc(C(C)(C)C)cc1 + hydrogen atom, [H]	96.7
C-C	methyl radical, [CH3] + CC(C)(C)c1ccc([C]=O)cc1	84.7
C-C	C[C](C)c1ccc(C(C)=O)cc1 + methyl radical, [CH3]	74.7

**CC(=O)c1ccc(C(C)C)cc1**

bond	radicals formed	bond dissociation enthalpy (kcal/mol)
C-H	CC(=O)c1[c]cc(C(C)C)cc1 + hydrogen atom, [H]	114.6
C-H	CC(=O)c1c[c]c(C(C)C)cc1 + hydrogen atom, [H]	112.2
C-H	[CH2]C(C)c1ccc(C(C)=O)cc1 + hydrogen atom, [H]	101.6
C-C	CC(=O)c1cc[c]cc1 + isopropyl radical, C[CH]C	101.2
C-C	acetyl radical, C[C]=O + CC(C)c1cc[c]cc1	98.5
C-H	[CH2]C(=O)c1ccc(C(C)C)cc1 + hydrogen atom, [H]	96.7
C-H	C[C](C)c1ccc(C(C)=O)cc1 + hydrogen atom, [H]	85.7
C-C	methyl radical, [CH3] + CC(C)c1ccc([C]=O)cc1	84.7
C-C	C[CH]c1ccc(C(C)=O)cc1 + methyl radical, [CH3]	75.6

**CC(=O)c1ccc(C2CC2)cc1**

bond	radicals formed	bond dissociation enthalpy (kcal/mol)
C-C	CC(=O)c1cc[c]cc1 + [CH]1CC1	113.3
C-H	CC(=O)c1c[c]c(C2CC2)cc1 + hydrogen atom, [H]	112.0
C-H	CC(=O)c1[c]cc(C2CC2)cc1 + hydrogen atom, [H]	111.7
C-H	CC(=O)c1ccc(C2[CH]C2)cc1 + hydrogen atom, [H]	108.3
C-C	acetyl radical, C[C]=O + [c]1ccc(C2CC2)cc1	98.9
C-H	CC(=O)c1ccc([C]2CC2)cc1 + hydrogen atom, [H]	96.8
C-H	[CH2]C(=O)c1ccc(C2CC2)cc1 + hydrogen atom, [H]	96.8
C-C	methyl radical, [CH3] + O=[C]c1ccc(C2CC2)cc1	84.7